Computed conformers of CC#C/C(O)=C/C(=O)CF (isolated molecules, atoms numbered as in the SMILES, hydrogens last, ±0.1 kcal/mol)

conformer: shape | relative energy (kcal/mol)
1: C3-C4-O5-H14 180°; C4-C6-C7-O8 0°; C6-C7-C9-F10 0°; hydrogen bond O5-H···O8 1.66 Å | 0.00
2: C3-C4-O5-H14 180°; C4-C6-C7-O8 0°; C6-C7-C9-F10 -179°; hydrogen bond O5-H···O8 1.68 Å | 2.31